**Heats of reaction (computed, isolated molecules, 298.15 K, from a machine-learned potential, ±0.02 eV)**

{"reaction": "CC(C)(N)C#N + ClCl -> CC(N)(C#N)CCl + Cl", "type": "chlorination of a saturated carbon", "heat_of_reaction_ev": -1.159, "delta_g_ev": -1.134}
{"reaction": "CC(C)(N)C#N + C -> CC + CC(N)C#N", "type": "exchange of groups with methane", "heat_of_reaction_ev": 0.286, "delta_g_ev": 0.234}
{"reaction": "CC(C)(N)C#N + O -> CC(C)(N)C(N)=O", "type": "addition of water to the C≡N bond", "heat_of_reaction_ev": -0.855, "delta_g_ev": -0.361}
{"reaction": "C=C(C)C(C)N=O + ClCl -> C=C(C)C(CCl)N=O + Cl", "type": "chlorination of a saturated carbon", "heat_of_reaction_ev": -1.140, "delta_g_ev": -1.120}
{"reaction": "C=C(C)C(C)N=O + O -> CC(N=O)C(C)(C)O", "type": "addition of water to the C=C bond", "heat_of_reaction_ev": -0.590, "delta_g_ev": -0.073}
{"reaction": "C=C(C)C(C)N=O + Br -> CC(N=O)C(C)(C)Br", "type": "addition of hydrogen bromide to the C=C bond", "heat_of_reaction_ev": -0.794, "delta_g_ev": -0.295}
{"reaction": "C=C(C)C(C)N=O + Cl -> CC(CCl)C(C)N=O", "type": "addition of hydrogen chloride to the C=C bond", "heat_of_reaction_ev": -0.577, "delta_g_ev": -0.103}
{"reaction": "C=C(C)C(C)N=O + BrBr -> CC(N=O)C(C)(Br)CBr", "type": "addition of bromine to the C=C bond", "heat_of_reaction_ev": -1.229, "delta_g_ev": -0.695}
{"reaction": "C=C(C)C(C)N=O + Cl -> CC(N=O)C(C)(C)Cl", "type": "addition of hydrogen chloride to the C=C bond", "heat_of_reaction_ev": -0.729, "delta_g_ev": -0.232}
{"reaction": "C=C(C)C(C)N=O + C=CC=C -> CC(N=O)C1(C)CC=CCC1", "type": "Diels-Alder reaction with 1,3-butadiene", "heat_of_reaction_ev": -1.647, "delta_g_ev": -0.970}
{"reaction": "C=C(C)C(C)N=O + C -> C=C(C)C + CCN=O", "type": "exchange of groups with methane", "heat_of_reaction_ev": 0.139, "delta_g_ev": 0.078}
{"reaction": "FN1CCOC(Cl)C1 + ClCl -> FN1CC(Cl)OCC1Cl + Cl", "type": "chlorination of a saturated carbon", "heat_of_reaction_ev": -1.208, "delta_g_ev": -1.185}
{"reaction": "FN1CCOC(Cl)C1 -> FN1C=COCC1 + Cl", "type": "loss of hydrogen chloride", "heat_of_reaction_ev": 0.539, "delta_g_ev": 0.057}
{"reaction": "FN1CCOC(Cl)C1 + O -> OC1CN(F)CCO1 + Cl", "type": "exchange of chlorine for hydroxyl", "heat_of_reaction_ev": -0.019, "delta_g_ev": 0.015}
{"reaction": "FN1CCOC(Cl)C1 + ClCl -> FN1CCOC(Cl)C1Cl + Cl", "type": "chlorination of a saturated carbon", "heat_of_reaction_ev": -1.085, "delta_g_ev": -1.056}
{"reaction": "N#CCOCC1CO1 + ClCl -> N#CC(Cl)OCC1CO1 + Cl", "type": "chlorination of a saturated carbon", "heat_of_reaction_ev": -1.157, "delta_g_ev": -1.128}
{"reaction": "N#CCOCC1CO1 + C -> CC#N + COCC1CO1", "type": "exchange of groups with methane", "heat_of_reaction_ev": 0.015, "delta_g_ev": -0.048}
{"reaction": "N#CCOCC1CO1 + O -> N#CCOCC(O)CO", "type": "opening of the epoxide with water", "heat_of_reaction_ev": -1.011, "delta_g_ev": -0.555}
{"reaction": "N#CCOCC1CO1 + O -> NC(=O)COCC1CO1", "type": "addition of water to the C≡N bond", "heat_of_reaction_ev": -0.945, "delta_g_ev": -0.451}
{"reaction": "N#CCOCC1CO1 + ClCl -> N#CCOCC1OC1Cl + Cl", "type": "chlorination of a saturated carbon", "heat_of_reaction_ev": -1.285, "delta_g_ev": -1.263}
{"reaction": "N#CCOCC1CO1 + C -> C#N + CCOCC1CO1", "type": "exchange of groups with methane", "heat_of_reaction_ev": 0.226, "delta_g_ev": 0.193}
{"reaction": "CC(C)(C)C1CCN1 + C -> CC(C)C + CC1CCN1", "type": "exchange of groups with methane", "heat_of_reaction_ev": 0.233, "delta_g_ev": 0.152}
{"reaction": "CC(C)(C)C1CCN1 + ClCl -> CC(C)(C)C1CC(Cl)N1 + Cl", "type": "chlorination of a saturated carbon", "heat_of_reaction_ev": -1.533, "delta_g_ev": -1.515}
{"reaction": "CC(C)(C)C1CCN1 + ClCl -> CC(C)(C)C1NCC1Cl + Cl", "type": "chlorination of a saturated carbon", "heat_of_reaction_ev": -1.353, "delta_g_ev": -1.333}
{"reaction": "C1CCC2CCC2SC1 + ClCl -> ClC12CCCCSC1CC2 + Cl", "type": "chlorination of a saturated carbon", "heat_of_reaction_ev": -1.474, "delta_g_ev": -1.439}
{"reaction": "C1CCC2CCC2SC1 + [H][H] -> CCC1CCCCSC1", "type": "opening of the four-membered ring with hydrogen", "heat_of_reaction_ev": -1.337, "delta_g_ev": -1.018}
{"reaction": "C1CCC2CCC2SC1 + [H][H] -> C1CCCCSCCC1", "type": "opening of the four-membered ring with hydrogen", "heat_of_reaction_ev": -1.062, "delta_g_ev": -0.691}
{"reaction": "C1CCC2CCC2SC1 + OO -> O=S1CCCCC2CCC21 + O", "type": "oxidation of the sulfur atom with hydrogen peroxide", "heat_of_reaction_ev": -2.251, "delta_g_ev": -2.189}
{"reaction": "C1CCC2CCC2SC1 + ClCl -> ClC1CCC2CCC2SC1 + Cl", "type": "chlorination of a saturated carbon", "heat_of_reaction_ev": -1.397, "delta_g_ev": -1.375}
{"reaction": "CC(CCN)N=[N+]=[N-] + C -> CCCN + CCN=[N+]=[N-]", "type": "exchange of groups with methane", "heat_of_reaction_ev": 0.287, "delta_g_ev": 0.176}
{"reaction": "CC(CCN)N=[N+]=[N-] + C#C -> CC(CCN)n1ccnn1", "type": "addition of acetylene to the azide", "heat_of_reaction_ev": -2.917, "delta_g_ev": -2.345}
{"reaction": "CC(CCN)N=[N+]=[N-] + ClCl -> CC(Cl)(CCN)N=[N+]=[N-] + Cl", "type": "chlorination of a saturated carbon", "heat_of_reaction_ev": -1.365, "delta_g_ev": -1.338}
{"reaction": "CC(CCN)N=[N+]=[N-] + [H][H] -> CC(N)CCN + N#N", "type": "reduction of the azide with hydrogen", "heat_of_reaction_ev": -3.265, "delta_g_ev": -3.328}
{"reaction": "CC(CCN)N=[N+]=[N-] + C -> CC(C)N=[N+]=[N-] + CCN", "type": "exchange of groups with methane", "heat_of_reaction_ev": 0.136, "delta_g_ev": 0.039}
{"reaction": "CC(CCN)N=[N+]=[N-] + ClCl -> CC(N=[N+]=[N-])C(Cl)CN + Cl", "type": "chlorination of a saturated carbon", "heat_of_reaction_ev": -1.351, "delta_g_ev": -1.305}
{"reaction": "OCN1CC1 -> O=CN1CC1 + [H][H]", "type": "loss of hydrogen from the alcohol", "heat_of_reaction_ev": 0.430, "delta_g_ev": 0.054}
{"reaction": "OCN1CC1 + ClCl -> OC(Cl)N1CC1 + Cl", "type": "chlorination of a saturated carbon", "heat_of_reaction_ev": -1.492, "delta_g_ev": -1.463}
{"reaction": "OCN1CC1 + ClCl -> OCN1CC1Cl + Cl", "type": "chlorination of a saturated carbon", "heat_of_reaction_ev": -1.256, "delta_g_ev": -1.243}
{"reaction": "NC(CBr)CC(=O)O + CO -> COC(=O)CC(N)CBr + O", "type": "esterification with methanol", "heat_of_reaction_ev": -0.219, "delta_g_ev": -0.163}
{"reaction": "NC(CBr)CC(=O)O + ClCl -> NC(Cl)(CBr)CC(=O)O + Cl", "type": "chlorination of a saturated carbon", "heat_of_reaction_ev": -1.434, "delta_g_ev": -1.384}
{"reaction": "NC(CBr)CC(=O)O -> CC(N)CBr + O=C=O", "type": "loss of carbon dioxide", "heat_of_reaction_ev": -0.277, "delta_g_ev": -0.743}
{"reaction": "NC(CBr)CC(=O)O + N -> NCC(N)CC(=O)O + Br", "type": "exchange of bromine for amino", "heat_of_reaction_ev": 0.157, "delta_g_ev": 0.217}
{"reaction": "NC(CBr)CC(=O)O + C -> CCC(=O)O + NCCBr", "type": "exchange of groups with methane", "heat_of_reaction_ev": 0.261, "delta_g_ev": 0.141}
{"reaction": "NC(CBr)CC(=O)O + CN -> CNC(=O)CC(N)CBr + O", "type": "condensation of the acid with methylamine", "heat_of_reaction_ev": -0.313, "delta_g_ev": -0.283}
{"reaction": "NC(CBr)CC(=O)O -> C=C(N)CC(=O)O + Br", "type": "loss of hydrogen bromide", "heat_of_reaction_ev": 0.513, "delta_g_ev": 0.051}
{"reaction": "NC(CBr)CC(=O)O + C -> CCC(N)CBr + O=CO", "type": "exchange of groups with methane", "heat_of_reaction_ev": 0.449, "delta_g_ev": 0.360}
{"reaction": "OB(O)C(F)CC1CC1 + [H][H] -> CC(C)CC(F)B(O)O", "type": "opening of the three-membered ring with hydrogen", "heat_of_reaction_ev": -1.570, "delta_g_ev": -1.212}
{"reaction": "OB(O)C(F)CC1CC1 + C -> CC(F)B(O)O + CC1CC1", "type": "exchange of groups with methane", "heat_of_reaction_ev": 0.155, "delta_g_ev": 0.055}
{"reaction": "OB(O)C(F)CC1CC1 + ClCl -> OB(O)C(F)CC1(Cl)CC1 + Cl", "type": "chlorination of a saturated carbon", "heat_of_reaction_ev": -1.278, "delta_g_ev": -1.248}
{"reaction": "OB(O)C(F)CC1CC1 + C -> CCC1CC1 + OB(O)CF", "type": "exchange of groups with methane", "heat_of_reaction_ev": 0.286, "delta_g_ev": 0.182}
{"reaction": "OB(O)C(F)CC1CC1 + ClCl -> OB(O)C(F)(Cl)CC1CC1 + Cl", "type": "chlorination of a saturated carbon", "heat_of_reaction_ev": -1.366, "delta_g_ev": -1.336}
{"reaction": "OB(O)C(F)CC1CC1 + [H][H] -> CCCCC(F)B(O)O", "type": "opening of the three-membered ring with hydrogen", "heat_of_reaction_ev": -1.544, "delta_g_ev": -1.226}
{"reaction": "C=CC(=C)B(O)O + C=CC=C -> C=C(B(O)O)C1CC=CCC1", "type": "Diels-Alder reaction with 1,3-butadiene", "heat_of_reaction_ev": -1.568, "delta_g_ev": -0.936}
{"reaction": "C=CC(=C)B(O)O + O -> C=C(CCO)B(O)O", "type": "addition of water to the C=C bond", "heat_of_reaction_ev": -0.292, "delta_g_ev": 0.195}
{"reaction": "C=CC(=C)B(O)O + C -> C=CB(O)O + C=CC", "type": "exchange of groups with methane", "heat_of_reaction_ev": 0.307, "delta_g_ev": 0.199}
{"reaction": "C=CC(=C)B(O)O + Cl -> C=C(CCCl)B(O)O", "type": "addition of hydrogen chloride to the C=C bond", "heat_of_reaction_ev": -0.545, "delta_g_ev": -0.095}
{"reaction": "C=CC(=C)B(O)O + Cl -> C=C(B(O)O)C(C)Cl", "type": "addition of hydrogen chloride to the C=C bond", "heat_of_reaction_ev": -0.694, "delta_g_ev": -0.228}
{"reaction": "C=CC(=C)B(O)O + [H][H] -> C=C(CC)B(O)O", "type": "hydrogenation of the C=C bond", "heat_of_reaction_ev": -1.190, "delta_g_ev": -0.833}
{"reaction": "C=CC(=C)B(O)O + Br -> C=C(B(O)O)C(C)Br", "type": "addition of hydrogen bromide to the C=C bond", "heat_of_reaction_ev": -0.782, "delta_g_ev": -0.314}
{"reaction": "C=CC(=C)B(O)O + C -> C=C + C=C(C)B(O)O", "type": "exchange of groups with methane", "heat_of_reaction_ev": 0.322, "delta_g_ev": 0.262}
{"reaction": "CSCC(=O)CSC + ClCl -> CSCC(=O)C(Cl)SC + Cl", "type": "chlorination of a saturated carbon", "heat_of_reaction_ev": -1.086, "delta_g_ev": -1.068}
{"reaction": "CSCC(=O)CSC + NO -> CSCC(CSC)=NO + O", "type": "oxime formation", "heat_of_reaction_ev": -0.485, "delta_g_ev": -0.427}
{"reaction": "CSCC(=O)CSC + C -> CCSC + CSCC=O", "type": "exchange of groups with methane", "heat_of_reaction_ev": 0.461, "delta_g_ev": 0.338}
{"reaction": "CSCC(=O)CSC + CO -> COC(O)(CSC)CSC", "type": "addition of methanol to the carbonyl group", "heat_of_reaction_ev": -0.406, "delta_g_ev": 0.166}
{"reaction": "CSCC(=O)CSC + C -> CSC + CSCC(C)=O", "type": "exchange of groups with methane", "heat_of_reaction_ev": 0.164, "delta_g_ev": 0.052}
{"reaction": "CSCC(=O)CSC + C#N -> CSCC(O)(C#N)CSC", "type": "addition of hydrogen cyanide to the carbonyl group", "heat_of_reaction_ev": -0.474, "delta_g_ev": 0.019}
{"reaction": "CSCC(=O)CSC + [H][H] -> CSCC(O)CSC", "type": "hydrogenation of the C=O bond", "heat_of_reaction_ev": -0.631, "delta_g_ev": -0.261}
{"reaction": "CSCC(=O)CSC + O -> CSCC(O)(O)CSC", "type": "hydration of the carbonyl group", "heat_of_reaction_ev": -0.277, "delta_g_ev": 0.237}